## Interaction energies, calculated (isolated molecules, molecules kept rigid in the shapes that they have in contact, zero with the same shapes far apart, from a machine-learned potential, ±0.4 kJ/mol)

### C[S@@](=O)/C=C/Br and CO, S···O

distance (Å): energy (kJ/mol)
- 2.89: -15
- 3.09: -31
- 3.29: -34
- 3.49: -32
- 3.69: -28
- 3.99: -22
- 4.29: -16
- 4.79: -10
- 5.29: -7
- 6.29: -3
- 7.29: -2
- 9.29: -1

### O=C1CC[C@@H]1S and CO, S···H

- 2.26: -13
- 2.46: -23
- 2.66: -25
- 2.86: -24
- 3.06: -21
- 3.36: -17
- 3.66: -13
- 4.16: -9
- 4.66: -6
- 5.66: -3
- 6.66: -2
- 8.66: -1

### CC[C@@H](C)CF and ClC(Cl)Cl, C···Cl

- 3.46: -9
- 3.66: -19
- 3.86: -22
- 4.06: -20
- 4.26: -18
- 4.56: -14
- 4.86: -10
- 5.36: -6
- 5.86: -4
- 6.86: -2
- 7.86: -1
- 9.86: 0

### C[C@@H](N)N=O and Br, N···Br

- 2.80: -15
- 3.00: -33
- 3.20: -37
- 3.40: -35
- 3.60: -30
- 3.90: -23
- 4.20: -16
- 4.70: -9
- 5.20: -5
- 6.20: -2
- 7.20: -1
- 9.20: 0

### C=CC(=C)O and O=c1cc[nH]c(=O)[nH]1, H···O

- 1.44: -17
- 1.64: -41
- 1.84: -46
- 2.04: -43
- 2.24: -37
- 2.54: -27
- 2.84: -19
- 3.34: -10
- 3.84: -6
- 4.84: -2
- 5.84: -1
- 7.84: 0

### C/C=C/Cl and c1cnc[nH]1, Cl···N

- 3.10: -13
- 3.30: -22
- 3.50: -24
- 3.70: -22
- 3.90: -20
- 4.20: -16
- 4.50: -12
- 5.00: -8
- 5.50: -5
- 6.50: -3
- 7.50: -1
- 9.50: -1